Acidities of CC(=O)CC(O)O (computed, isolated molecules, 298.15 K, ±0.019 eV)

ion formed,atom,deprotonation enthalpy (eV)
[CH2-]C(=O)CC(O)O,C,15.251
CC(=O)[CH-]C(O)O,C,15.254
CC(=O)CC([O-])O,O,15.411